Reaction energies, calculated (isolated molecules, 298.15 K, machine-learned potential, ±4 kJ/mol)

reaction	reaction enthalpy (kJ/mol)
CC(=O)c1cccc(C(=O)NCCO)c1 + O (water) = CC(=O)c1cccc(C(=O)O)c1 + NCCO (ethanolamine)	22.8
CC(=O)c1cccc(C(=O)NCCO)c1 + ClCl (chlorine) = CC(=O)c1cccc(C(=O)NC(Cl)CO)c1 + Cl (hydrogen chloride)	-118.4
CC(=O)c1cccc(C(=O)NCCO)c1 + ClCl (chlorine) = O=C(CCl)c1cccc(C(=O)NCCO)c1 + Cl (hydrogen chloride)	-97.6
CC(=O)c1cccc(C(=O)NCCO)c1 + NO (hydroxylamine) = CC(=NO)c1cccc(C(=O)NCCO)c1 + O (water)	-41.4
CN(CN)C(=O)CC=O + [H][H] (hydrogen) = CN(CN)C(=O)CCO	-86.1
CN(CN)C(=O)CC=O + OO (hydrogen peroxide) = CN(CN)C(=O)CC(=O)O + O (water)	-374.7
CN(CN)C(=O)CC=O + C (methane) = CC(=O)N(C)CN + CC=O (acetaldehyde)	3.9
CN(CN)C(=O)CC=O + CN (methylamine) = CN=CCC(=O)N(C)CN + O (water)	-25.0
NC(=O)c1[nH]c2ccc(O)c(OB(O)O)c2c1N + O[N+](=O)[O-] (nitric acid) = NC(=O)c1[nH]c2cc([N+](=O)[O-])c(O)c(OB(O)O)c2c1N + O (water)	-123.4
NC(=O)c1[nH]c2ccc(O)c(OB(O)O)c2c1N + ClCl (chlorine) = NC(=O)c1[nH]c2cc(Cl)c(O)c(OB(O)O)c2c1N + Cl (hydrogen chloride)	-117.2
NC(=O)c1[nH]c2ccc(O)c(OB(O)O)c2c1N + O[N+](=O)[O-] (nitric acid) = NC(=O)c1[nH]c2c([N+](=O)[O-])cc(O)c(OB(O)O)c2c1N + O (water)	-128.2
NC(=O)c1[nH]c2ccc(O)c(OB(O)O)c2c1N + C (methane) = Cc1[nH]c2ccc(O)c(OB(O)O)c2c1N + NC=O (formamide)	58.3
OCC(COC(F)(F)F)c1ccc(F)cc1 + ClCl (chlorine) = OCC(COC(F)(F)F)c1ccc(F)c(Cl)c1 + Cl (hydrogen chloride)	-111.6
OCC(COC(F)(F)F)c1ccc(F)cc1 + C (methane) = CC(COC(F)(F)F)c1ccc(F)cc1 + CO (methanol)	22.9
OCC(COC(F)(F)F)c1ccc(F)cc1 + ClCl (chlorine) = OCC(Cl)(COC(F)(F)F)c1ccc(F)cc1 + Cl (hydrogen chloride)	-124.0
OCC(COC(F)(F)F)c1ccc(F)cc1 = O=CC(COC(F)(F)F)c1ccc(F)cc1 + [H][H] (hydrogen)	75.7
CC(=O)Oc1cccc(C(F)(F)F)n1 + ClCl (chlorine) = O=C(CCl)Oc1cccc(C(F)(F)F)n1 + Cl (hydrogen chloride)	-93.4
CC(=O)Oc1cccc(C(F)(F)F)n1 + O[N+](=O)[O-] (nitric acid) = CC(=O)Oc1nc(C(F)(F)F)ccc1[N+](=O)[O-] + O (water)	-97.6
CC(=O)Oc1cccc(C(F)(F)F)n1 + ClCl (chlorine) = CC(=O)Oc1ccc(Cl)c(C(F)(F)F)n1 + Cl (hydrogen chloride)	-99.8
CC(=O)Oc1cccc(C(F)(F)F)n1 + O (water) = CC(=O)O (acetic acid) + Oc1cccc(C(F)(F)F)n1	-28.1